## Proton affinities of COCC1OC1S(C)=O (computed, isolated molecules, 298.15 K, from a machine-learned potential, ±2 kJ/mol)

ion formed: atom; proton affinity (kJ/mol)
- COCC1OC1S(C)=[OH+]: O; 907.7